Computed conformers of OB(O)[C@@H]1CC[C@H]1c1ccncc1 (gas phase, atoms numbered as in the SMILES, hydrogens last, ±0.004 eV)

conformer,shape,ΔE (eV)
1,H14-O1-B2-O3 179°; O1-B2-O3-H15 0°; O1-B2-C4-C5 174°; C6-C7-C8-C9 -130°,0.000
2,H14-O1-B2-O3 1°; O1-B2-O3-H15 180°; O1-B2-C4-C5 97°; C6-C7-C8-C9 -27°,0.017
3,H14-O1-B2-O3 1°; O1-B2-O3-H15 179°; O1-B2-C4-C5 -31°; C6-C7-C8-C9 113°,0.027